**Computed isomers (gas phase, 298.15 K, machine-learned potential, ±1.2 kJ/mol)**

C12H16ClF3N4O4:

| isomer | relative enthalpy (kJ/mol) |
| --- | --- |
| C[C@H](Cl)Oc1nc(C[C@H](O)OC(F)(F)F)cc(NC(=O)CCN)n1 | 2.3 |
| C[C@H](Cl)Oc1nc(C[C@@H](O)OC(F)(F)F)cc(NC(=O)CCN)n1 | 0.0 |

C12H12O4S:

| isomer | relative enthalpy (kJ/mol) |
| --- | --- |
| COC(=O)[C@H]1CS[C@@H]1C(=O)Oc1ccccc1 | 1.2 |
| COC(=O)[C@H]1CS[C@H]1C(=O)Oc1ccccc1 | 0.0 |

C16H17N3O:

| isomer | relative enthalpy (kJ/mol) |
| --- | --- |
| C(=N/[C@]12CCC[C@@H]1COC2)/c1ccc2nccnc2c1 | 78.7 |
| C(=N\[C@]12CCC[C@@H]1COC2)/c1ccc2nccnc2c1 | 46.1 |
| C(=N/[C@]12CCC[C@H]1COC2)/c1ccc2nccnc2c1 | 35.4 |
| C(=N\[C@]12CCC[C@H]1COC2)/c1ccc2nccnc2c1 | 0.0 |

C12H20O3S2:

| isomer | relative enthalpy (kJ/mol) |
| --- | --- |
| COC(=O)[C@H]1[C@H]2CSCC[C@H]2[C@@H](C)S[C@H]1OC | 15.4 |
| COC(=O)[C@H]1[C@H]2CSCC[C@@H]2[C@H](C)S[C@H]1OC | 4.7 |
| COC(=O)[C@H]1[C@H]2CSCC[C@@H]2[C@@H](C)S[C@H]1OC | 2.8 |
| COC(=O)[C@H]1[C@H]2CSCC[C@H]2[C@H](C)S[C@@H]1OC | 0.0 |